# Vibrations (calculated, gas phase, harmonic)

## CC(=O)CC[SiH2]c1ccccc1, C10H14OSi

Frequencies (harmonic, cm-1): 25, 44, 68, 79, 93, 110, 185, 200, 226, 308, 386, 400, 423, 460, 483, 541, 598, 627, 652, 688, 706, 714, 748, 771, 826, 862, 874, 889, 941, 968, 976, 997, 1011, 1014, 1021, 1047, 1050, 1094, 1138, 1168, 1174, 1188, 1210, 1226, 1297, 1302, 1358, 1381, 1405, 1450, 1459, 1463, 1474, 1487, 1522, 1614, 1637, 1767, 2216, 2268, 3019, 3040, 3044, 3057, 3095, 3114, 3156, 3161, 3174, 3183, 3192, 3203
Zero-point energy: 555 kJ/mol
Entropy at 298.15 K (vibrations below 60 cm^-1 counted as 60): 475.9 J/(mol K)
Rotational constants (GHz): 1.132, 0.654, 0.517

## C=Cc1csc(S)n1, C5H5NS2

Frequencies (harmonic, cm-1): 103, 155, 166, 185, 267, 277, 420, 457, 518, 588, 594, 679, 713, 775, 866, 912, 944, 950, 1009, 1050, 1091, 1156, 1321, 1358, 1428, 1486, 1539, 1682, 2712, 3160, 3177, 3256, 3259
Zero-point energy: 229 kJ/mol
Entropy at 298.15 K (vibrations below 60 cm^-1 counted as 60): 373.1 J/(mol K)
Rotational constants (GHz): 2.625, 1.032, 0.741

## CC(=O)Nc1cccc(C)c1NC(C)=O, C11H14N2O2

Frequencies (harmonic, cm-1): 32, 44, 62, 70, 86, 95, 115, 135, 165, 221, 247, 282, 318, 326, 340, 388, 484, 509, 515, 530, 544, 562, 597, 618, 632, 686, 719, 738, 768, 801, 877, 904, 949, 980, 983, 990, 1023, 1026, 1059, 1061, 1063, 1071, 1116, 1186, 1250, 1271, 1274, 1281, 1313, 1330, 1405, 1409, 1415, 1479, 1482, 1483, 1486, 1491, 1496, 1505, 1516, 1544, 1556, 1639, 1655, 1737, 1752, 3045, 3056, 3059, 3117, 3133, 3140, 3144, 3148, 3150, 3179, 3185, 3207, 3507, 3635
Zero-point energy: 624 kJ/mol
Entropy at 298.15 K (vibrations below 60 cm^-1 counted as 60): 523.6 J/(mol K)
Rotational constants (GHz): 0.711, 0.581, 0.360

## NS(=O)(=O)[C@@H]1NCCCC[C@@H]1O[C@@H]1ONC[C@@H]1S, C9H19N3O4S2

Frequencies (harmonic, cm-1): 33, 46, 51, 68, 73, 95, 117, 142, 158, 195, 210, 233, 249, 277, 287, 309, 321, 328, 364, 376, 380, 434, 438, 470, 515, 537, 566, 594, 648, 651, 718, 736, 782, 797, 829, 852, 862, 874, 900, 906, 910, 940, 958, 970, 979, 988, 1006, 1030, 1040, 1057, 1073, 1094, 1098, 1127, 1132, 1152, 1155, 1179, 1191, 1211, 1240, 1273, 1275, 1286, 1288, 1302, 1312, 1323, 1341, 1357, 1360, 1372, 1380, 1381, 1391, 1404, 1405, 1432, 1475, 1482, 1488, 1492, 1504, 1508, 1539, 1572, 2691, 3020, 3027, 3030, 3039, 3054, 3073, 3073, 3079, 3086, 3091, 3093, 3100, 3112, 3132, 3429, 3476, 3531, 3648
Zero-point energy: 806 kJ/mol
Entropy at 298.15 K (vibrations below 60 cm^-1 counted as 60): 575.2 J/(mol K)
Rotational constants (GHz): 0.455, 0.299, 0.253